## Heats of reaction, calculated (gas phase, 298.15 K, ±0.6 kcal/mol)

reaction: reaction enthalpy (kcal/mol)
ONc1ccccn1 + ClCl → ONc1ncccc1Cl + Cl: -27.9
ONc1ccccn1 + O[N+](=O)[O-] → O=[N+]([O-])c1cccnc1NO + O: -28.8